Calculated positions (Å), relaxed positions (Å), forces (eV/Å, ±0.009) and work on the way back, half of force times distance (eV), distorted molecules. Atoms in the order of the SMILES, hydrogens last

CS(=O)(=O)CC=C=Cc1ccc(F)cc1:

atom  x (Å)   y (Å)   z (Å)   x0 (Å)  y0 (Å)  z0 (Å)  Fx (eV/Å)  Fy (eV/Å)  Fz (eV/Å)  work (eV)
C1    1.439   0.383   -2.032  1.471   0.364   -2.062  2.090      1.404      -1.409     0.041
S2    0.724   -0.609  -3.265  0.752   -0.701  -3.273  12.397     -10.413    3.245      0.640
O3    1.775   -1.270  -4.130  1.805   -1.199  -4.109  -2.178     2.415      2.119      0.075
O4    -0.290  -0.007  -3.802  -0.375  -0.031  -3.851  -10.705    6.973      -5.853     0.515
C5    0.128   -2.052  -2.352  0.139   -2.080  -2.317  1.756      -0.144     1.088      0.031
C6    -1.010  -1.748  -1.474  -1.057  -1.716  -1.490  -2.819     0.484      -1.826     0.089
C7    -0.949  -1.580  -0.194  -1.000  -1.544  -0.194  0.168      0.439      2.164      0.004
C8    -0.859  -1.351  1.123   -0.915  -1.346  1.101   0.002      0.754      -2.936     0.034
C9    -0.587  -0.018  1.675   -0.639  -0.039  1.720   -0.531     -0.348     1.652      0.055
C10   -0.237  0.013   3.076   -0.204  0.019   3.044   0.395      2.622      -1.981     0.046
C11   0.076   1.282   3.642   0.082   1.236   3.651   -0.289     -3.377     0.118      0.077
C12   -0.078  2.413   2.918   -0.079  2.393   2.913   -0.191     0.131      -0.342     0.000
F13   0.236   3.536   3.519   0.193   3.575   3.489   0.282      1.514      0.416      0.017
C14   -0.550  2.420   1.640   -0.523  2.378   1.602   -0.816     -0.083     -3.571     0.059
C15   -0.815  1.174   0.961   -0.806  1.155   1.012   1.040      0.879      2.806      0.068
H16   0.666   0.709   -1.379  0.717   0.652   -1.334  -0.496     0.185      0.671      -0.003
H17   2.260   -0.171  -1.531  2.305   -0.146  -1.590  -0.565     0.549      -0.314     0.003
H18   1.834   1.304   -2.638  1.820   1.235   -2.613  -0.506     -1.650     1.262      0.076
H19   -0.047  -2.817  -3.087  -0.105  -2.821  -3.079  -0.334     -0.048     -0.510     0.008
H20   0.980   -2.441  -1.738  0.967   -2.451  -1.716  -0.527     0.496      -0.551     -0.005
H21   -2.031  -1.565  -2.020  -1.993  -1.573  -2.016  1.862      -0.381     1.146      0.039
H22   -1.021  -2.178  1.743   -1.052  -2.191  1.767   -0.105     -0.941     1.139      0.021
H23   -0.088  -0.889  3.619   -0.082  -0.897  3.606   0.002      -0.473     0.311      0.000
H24   0.466   1.301   4.636   0.422   1.295   4.674   0.053      0.304      0.480      0.007
H25   -0.684  3.360   1.003   -0.655  3.309   1.070   0.238      -1.283     1.449      0.085
H26   -1.207  1.166   -0.021  -1.182  1.124   -0.002  -0.222     -0.013     -0.772     -0.010

Sum of the work: 1.971 eV. Energy above the relaxed shape: 1.875 eV

O=C(O)CC(=O)OC(=O)CC1CC1:

atom  x (Å)   y (Å)   z (Å)   x0 (Å)  y0 (Å)  z0 (Å)  Fx (eV/Å)  Fy (eV/Å)  Fz (eV/Å)  work (eV)
O1    -0.007  -1.126  -2.184  -0.053  -1.183  -2.210  -1.265     -5.110     0.607      0.167
C2    -0.196  -2.373  -1.792  -0.212  -2.298  -1.790  3.922      11.610     -1.757     0.402
O3    -1.040  -3.146  -2.190  -1.119  -3.150  -2.294  -3.801     -4.118     -1.840     0.254
C4    0.531   -2.834  -0.744  0.546   -2.951  -0.664  4.026      -6.552     4.137      0.579
C5    1.771   -2.290  -0.105  1.745   -2.181  -0.166  -9.405     6.875      -1.749     0.550
O6    2.796   -2.644  -0.067  2.821   -2.680  -0.040  10.117     -4.882     0.843      0.226
O7    1.631   -0.805  0.206   1.612   -0.841  0.105   5.852      -5.329     -1.002     0.091
C8    0.484   -0.426  0.282   0.398   -0.259  0.400   -5.383     8.635      1.360      1.033
O9    -0.495  -0.834  0.804   -0.527  -0.869  0.852   -2.024     -3.398     0.823      0.112
C10   0.462   1.102   0.025   0.451   1.207   0.098   3.442      1.252      0.509      0.065
C11   -0.574  1.933   0.611   -0.764  1.942   0.578   -8.129     0.645      0.378      0.769
C12   -0.882  2.495   2.029   -0.796  2.452   1.988   4.251      0.486      -2.286     0.219
C13   -0.700  3.526   0.876   -0.658  3.416   0.841   3.122      -5.092     1.308      0.323
H14   -1.471  -2.678  -2.873  -1.578  -2.678  -3.001  -1.444     0.587      -1.626     0.181
H15   -0.175  -3.073  0.016   -0.155  -3.105  0.156   -0.574     0.035      0.971      0.062
H16   0.901   -3.923  -0.987  0.906   -3.922  -0.991  -0.664     1.720      0.100      -0.001
H17   1.405   1.501   0.549   1.361   1.611   0.546   -0.589     -0.737     -1.067     -0.026
H18   0.573   1.306   -1.044  0.579   1.287   -0.984  0.044      -0.027     0.127      0.004
H19   -1.678  1.526   0.224   -1.701  1.585   0.176   2.741      1.147      0.658      -0.013
H20   0.028   2.448   2.630   0.076   2.274   2.600   -0.331     0.165      0.293      -0.027
H21   -1.750  2.474   2.588   -1.736  2.423   2.517   -1.802     -0.599     0.453      -0.013
H22   -1.540  3.967   0.513   -1.505  4.036   0.595   -1.703     1.503      -1.176     -0.026
H23   0.329   3.848   0.827   0.305   3.881   0.689   -0.402     1.183      -0.066     0.029

Sum of the work: 4.959 eV. Energy above the relaxed shape: 4.959 eV

CSC[C@H](C)P(C)(C)=O:

atom  x (Å)   y (Å)   z (Å)   x0 (Å)  y0 (Å)  z0 (Å)  Fx (eV/Å)  Fy (eV/Å)  Fz (eV/Å)  work (eV)
C1    -0.732  -0.466  -3.030  -0.732  -0.466  -3.030  -0.001     -0.020     0.002      0.000
S2    0.897   -0.215  -2.288  0.897   -0.215  -2.288  -0.011     0.008      0.015      0.000
C3    0.556   1.233   -1.243  0.556   1.233   -1.243  -0.025     -0.025     -0.001     0.000
C4    0.565   0.958   0.263   0.565   0.958   0.263   0.028      0.002      -0.019     0.000
C5    1.928   0.478   0.754   1.928   0.478   0.754   0.005      -0.005     0.008      0.000
P6    -0.831  -0.112  0.752   -0.831  -0.112  0.752   -0.234     -0.099     0.088      0.000
C7    -1.082  0.271   2.497   -1.082  0.271   2.497   0.019      0.011      -0.002     0.000
C8    -0.265  -1.822  0.758   -0.265  -1.822  0.758   -2.632     -1.943     1.083      0.000
O9    -2.036  0.116   -0.078  -2.036  0.116   -0.078  0.030      0.023      -0.007     0.000
H10   -0.969  0.354   -3.703  -0.969  0.354   -3.703  0.000      0.005      -0.005     0.000
H11   -0.672  -1.389  -3.602  -0.672  -1.389  -3.602  0.002      0.007      0.002      0.000
H12   -1.490  -0.550  -2.255  -1.490  -0.550  -2.255  0.002      0.004      0.000      0.000
H13   1.316   1.981   -1.466  1.316   1.981   -1.466  0.017      0.018      -0.006     0.000
H14   -0.414  1.627   -1.545  -0.414  1.627   -1.545  0.015      -0.003     0.000      0.000
H15   0.335   1.914   0.749   0.335   1.914   0.749   -0.012     -0.015     0.007      0.000
H16   1.935   0.288   1.827   1.935   0.288   1.827   -0.008     0.001      0.005      0.000
H17   2.685   1.234   0.547   2.685   1.234   0.547   0.011      0.005      -0.002     0.000
H18   2.220   -0.438  0.243   2.220   -0.438  0.243   0.005      -0.009     -0.011     0.000
H19   -1.835  -0.404  2.900   -1.835  -0.404  2.900   0.009      -0.005     -0.012     0.000
H20   -0.163  0.167   3.072   -0.163  0.167   3.072   -0.012     0.000      -0.003     0.000
H21   -1.450  1.292   2.581   -1.450  1.292   2.581   0.007      0.003      0.001      0.000
H22   0.584   -1.964  1.425   0.584   -1.964  1.425   -0.115     -0.115     0.076      0.000
H23   -1.261  -2.567  1.161   -1.095  -2.443  1.094   3.037      2.282      -1.235     0.435
H24   0.018   -2.108  -0.252  0.018   -2.108  -0.252  -0.134     -0.131     0.018      0.000

Sum of the work: 0.435 eV. Energy above the relaxed shape: 0.532 eV